Bond dissociation enthalpy by substituent, calculated (gas phase, 298.15 K, ±0.02 eV)

| substituent | molecule | product | bond dissociation enthalpy (eV) |
| --- | --- | --- | --- |
| isopropyl | CC(C)c1cscc1-c1ccccc1 | CC(C)c1[c]scc1-c1ccccc1 + [H] | 5.072 |
| acetyl | CC(=O)c1cscc1-c1ccccc1 | CC(=O)c1[c]scc1-c1ccccc1 + [H] | 5.079 |
| methyl | Cc1cscc1-c1ccccc1 | Cc1[c]scc1-c1ccccc1 + [H] | 5.095 |
| phenyl | c1ccc(-c2cscc2-c2ccccc2)cc1 | [c]1scc(-c2ccccc2)c1-c1ccccc1 + [H] | 5.106 |
| acetoxy | CC(=O)Oc1cscc1-c1ccccc1 | CC(=O)Oc1[c]scc1-c1ccccc1 + [H] | 5.124 |
| amino | Nc1cscc1-c1ccccc1 | Nc1[c]scc1-c1ccccc1 + [H] | 5.130 |
| methoxycarbonyl | COC(=O)c1cscc1-c1ccccc1 | COC(=O)c1[c]scc1-c1ccccc1 + [H] | 5.132 |
| carboxy | O=C(O)c1cscc1-c1ccccc1 | O=C(O)c1[c]scc1-c1ccccc1 + [H] | 5.140 |
| carbamoyl | NC(=O)c1cscc1-c1ccccc1 | NC(=O)c1[c]scc1-c1ccccc1 + [H] | 5.157 |
| cyano | N#Cc1cscc1-c1ccccc1 | N#Cc1[c]scc1-c1ccccc1 + [H] | 5.171 |
| hydroxy | Oc1cscc1-c1ccccc1 | Oc1[c]scc1-c1ccccc1 + [H] | 5.186 |
| methylsulfonyl | CS(=O)(=O)c1cscc1-c1ccccc1 | CS(=O)(=O)c1[c]scc1-c1ccccc1 + [H] | 5.205 |

| substituent | molecule | product | bond dissociation enthalpy (eV) |
| --- | --- | --- | --- |
| H | O=CCC(=O)S | [CH]=O + [CH2]C(=O)S | 3.311 |
| methyl | CC(=O)CC(=O)S | C[C]=O + [CH2]C(=O)S | 3.331 |
| chloromethyl | O=C(S)CC(=O)CCl | [CH2]C(=O)S + O=[C]CCl | 3.370 |
| phenyl | O=C(S)CC(=O)c1ccccc1 | [CH2]C(=O)S + O=[C]c1ccccc1 | 3.384 |
| oxiranyl | O=C(S)CC(=O)C1CO1 | [CH2]C(=O)S + O=[C]C1CO1 | 3.434 |
| hydroxy | O=C(O)CC(=O)S | O=[C]O + [CH2]C(=O)S | 3.650 |
| methoxy | COC(=O)CC(=O)S | CO[C]=O + [CH2]C(=O)S | 3.729 |

| substituent | molecule | product | bond dissociation enthalpy (eV) |
| --- | --- | --- | --- |
| cyclopropyl | OOc1ccc(C2CC2)cc1 | OOc1c[c]c(C2CC2)cc1 + [H] | 4.860 |
| benzyl | OOc1ccc(Cc2ccccc2)cc1 | OOc1c[c]c(Cc2ccccc2)cc1 + [H] | 4.881 |
| H | hydroperoxybenzene, OOc1ccccc1 | OOc1c[c]ccc1 + [H] | 4.883 |
| amino | Nc1ccc(OO)cc1 | Nc1[c]cc(OO)cc1 + [H] | 4.907 |
| formyl | O=Cc1ccc(OO)cc1 | O=Cc1[c]cc(OO)cc1 + [H] | 4.908 |
| hydroxymethyl | OCc1ccc(OO)cc1 | OCc1[c]cc(OO)cc1 + [H] | 4.918 |
| ethynyl | C#Cc1ccc(OO)cc1 | C#Cc1[c]cc(OO)cc1 + [H] | 4.947 |
| fluoro | OOc1ccc(F)cc1 | OOc1c[c]c(F)cc1 + [H] | 4.995 |